Isomers of C5H11NO, computed (isolated molecules, 298.15 K, from a machine-learned potential, ±0.7 kJ/mol):

| isomer | relative enthalpy (kJ/mol) |
| --- | --- |
| C/C=C(\O)CCN | 0 |
| C/C=C(/O)CCN | 9 |